**Tautomeric equilibria (calculated, gas phase, 298.15 K, ±0.4 kcal/mol)**

tautomer A,tautomer B,ΔH (A to B) (kcal/mol),ΔG (A to B) (kcal/mol),B at equilibrium (%)
CC(C)=C1NC(=O)CS1,CC(C)c1nc(O)cs1,0.1,1.8,5
CC(C)=C1N=C(O)CS1,CC(C)c1nc(O)cs1,-7.4,-6.6,>99
CC(C)=C1NC(O)=CS1,CC(C)c1nc(O)cs1,-24.6,-23.1,>99
CC(C)C1=NC(=O)CS1,CC(C)c1nc(O)cs1,1.2,1.6,7
C=CC1C=C(O)C=CC1,C=CC1CC=CC(=O)C1,-12.5,-12.7,>99
C=CC1C=CC=C(O)C1,C=CC1CC=CC(=O)C1,-11.0,-11.2,>99
C=CC1C=CCC(=O)C1,C=CC1CC=CC(=O)C1,-3.5,-3.2,>99
C=CC1C=CCC(O)=C1,C=CC1CC=CC(=O)C1,-11.4,-11.3,>99
O=C1C=CC(S)=CC1,Oc1ccc(S)cc1,-17.9,-17.8,>99
O=C1C=CC(=S)CC1,Oc1ccc(S)cc1,-16.6,-17.1,>99
OC1=CCC(=S)C=C1,Oc1ccc(S)cc1,-24.5,-24.9,>99
CP(C)C=CCC=N,CP(C)C=CC=CN,-5.2,-5.1,>99
OC(O)=C1CCSN1,O=C(O)C1CCSN1,-22.3,-21.6,>99
C=CC=C(O)OCBr,C=CCC(=O)OCBr,-19.2,-19.8,>99
C=Cc1cc[nH]c(=N)c1,C=Cc1ccnc(N)c1,-12.7,-12.8,>99
[O-][N+](O)=C1COC(S)C1,O=[N+]([O-])C1COC(S)C1,-11.6,-11.3,>99